## Conformers, computed (gas phase, atoms numbered as in the SMILES, hydrogens last, ±0.1 kcal/mol)

### Cc1ccnnc1Cc1ncncn1

| conformer | shape | relative energy (kcal/mol) |
| --- | --- | --- |
| 1 | N6-C7-C8-C9 91°; C7-C8-C9-N10 -149° | 0.00 |
| 2 | N6-C7-C8-C9 -86°; C7-C8-C9-N10 136° | 0.05 |
| 3 | N6-C7-C8-C9 118°; C7-C8-C9-N10 150° | 0.17 |
| 4 | N6-C7-C8-C9 -1°; C7-C8-C9-N10 92° | 0.61 |

### C=CO[C@@H](C)/C=C/CO

| conformer | shape | relative energy (kcal/mol) |
| --- | --- | --- |
| 1 | C1-C2-O3-C4 -1°; C2-O3-C4-C5 163°; O3-C4-C6-C7 130°; C6-C7-C8-O9 118°; C7-C8-O9-H21 -55° | 0.00 |
| 2 | C1-C2-O3-C4 0°; C2-O3-C4-C5 81°; O3-C4-C6-C7 126°; C6-C7-C8-O9 120°; C7-C8-O9-H21 -55° | 0.94 |
| 3 | C1-C2-O3-C4 169°; C2-O3-C4-C5 169°; O3-C4-C6-C7 122°; C6-C7-C8-O9 119°; C7-C8-O9-H21 -56° | 0.95 |
| 4 | C1-C2-O3-C4 0°; C2-O3-C4-C5 80°; O3-C4-C6-C7 -2°; C6-C7-C8-O9 -7°; C7-C8-O9-H21 -63° | 1.19 |
| 5 | C1-C2-O3-C4 177°; C2-O3-C4-C5 169°; O3-C4-C6-C7 122°; C6-C7-C8-O9 -121°; C7-C8-O9-H21 58° | 1.22 |

### CC(=O)NCC(N)(C#N)C#N

| conformer | shape | relative energy (kcal/mol) |
| --- | --- | --- |
| 1 | C1-C2-N4-C5 175°; C2-N4-C5-C6 -89°; N4-C5-C6-N7 53°; C5-C6-N7-H18 166° | 0.00 |
| 2 | C1-C2-N4-C5 175°; C2-N4-C5-C6 82°; N4-C5-C6-N7 -83°; C5-C6-N7-H18 163°; hydrogen bond N7-H···O3 2.02 Å | 0.43 |
| 3 | C1-C2-N4-C5 173°; C2-N4-C5-C6 -112°; N4-C5-C6-N7 -62°; C5-C6-N7-H18 172° | 2.02 |
| 4 | C1-C2-N4-C5 -178°; C2-N4-C5-C6 111°; N4-C5-C6-N7 179°; C5-C6-N7-H18 -65° | 2.51 |
| 5 | C1-C2-N4-C5 -172°; C2-N4-C5-C6 -110°; N4-C5-C6-N7 -58°; C5-C6-N7-H18 71° | 2.97 |